Calculated conformers (gas phase, atoms numbered as in the SMILES, hydrogens last, ±0.1 kcal/mol):

C=C[C@@]1(O)OC[C@](Cl)(OCCB(O)O)[C@@H](/N=N/[C@H]2CCCCN2)O1:

conformer,shape,ΔE (kcal/mol)
1,C1-C2-C3-O4 116°; C2-C3-O4-H28 -58°; C6-C7-O9-C10 58°; C7-O9-C10-C11 172°; O9-C10-C11-B12 -172°; C2 on C3 equatorial; O4 on C3 axial; Cl8 on C7 axial; O9 on C7 equatorial; N16 on C15 equatorial; N17 on C18 equatorial,0.00
2,C1-C2-C3-O4 14°; C2-C3-O4-H28 61°; C6-C7-O9-C10 67°; C7-O9-C10-C11 160°; O9-C10-C11-B12 -59°; hydrogen bond O14-H···O9 2.14 Å; hydrogen bond O14-H···N16 2.23 Å,2.14
3,C1-C2-C3-O4 -13°; C2-C3-O4-H28 -65°; C6-C7-O9-C10 -179°; C7-O9-C10-C11 -154°; O9-C10-C11-B12 -178°; C2 on C3 equatorial; O4 on C3 axial; Cl8 on C7 axial; O9 on C7 equatorial; N16 on C15 equatorial; N17 on C18 equatorial,2.21
4,C1-C2-C3-O4 -117°; C2-C3-O4-H28 60°; C6-C7-O9-C10 161°; C7-O9-C10-C11 153°; O9-C10-C11-B12 60°; C2 on C3 equatorial; O4 on C3 axial; Cl8 on C7 axial; O9 on C7 equatorial; N16 on C15 equatorial; N17 on C18 equatorial,2.57
5,C1-C2-C3-O4 117°; C2-C3-O4-H28 -58°; C6-C7-O9-C10 54°; C7-O9-C10-C11 174°; O9-C10-C11-B12 59°,4.22

C=CC1(OC(=O)O/N=C/[C@@H]2CCCC[C@@H]2F)CCCC1:

conformer,shape,ΔE (kcal/mol)
1,C1-C2-C3-O4 146°; C2-C3-O4-C5 -66°; C3-O4-C5-O6 -2°; O4-C5-O7-N8 179°; C5-O7-N8-C9 177°; C9 on C10 equatorial; F16 on C15 axial,0.00
2,C1-C2-C3-O4 17°; C2-C3-O4-C5 70°; C3-O4-C5-O6 3°; O4-C5-O7-N8 -177°; C5-O7-N8-C9 -180°; C9 on C10 equatorial; F16 on C15 axial,0.31
3,C1-C2-C3-O4 4°; C2-C3-O4-C5 -176°; C3-O4-C5-O6 -1°; O4-C5-O7-N8 175°; C5-O7-N8-C9 173°; C9 on C10 axial; F16 on C15 equatorial,0.31
4,C1-C2-C3-O4 128°; C2-C3-O4-C5 -68°; C3-O4-C5-O6 1°; O4-C5-O7-N8 -1°; C5-O7-N8-C9 -180°; C9 on C10 axial; F16 on C15 equatorial,1.30
5,C1-C2-C3-O4 138°; C2-C3-O4-C5 -69°; C3-O4-C5-O6 -4°; O4-C5-O7-N8 179°; C5-O7-N8-C9 179°; C9 on C10 axial; F16 on C15 equatorial,1.85